Deprotonation enthalpies of C1=CC(c2cccs2)C=CN1 (computed, isolated molecules, 298.15 K, ±0.02 eV):

ion formed: atom | deprotonation enthalpy (eV)
C1=CC(c2cccs2)C=C[N-]1: N | 15.506